**Reaction thermochemistry (computed, isolated molecules, 298.15 K, from a machine-learned potential, ±0.03 eV)**

reaction: type; reaction enthalpy (eV); ΔG (eV); log10 K
CSN1CCCO1 + chlorine, ClCl → CSN1OCCC1Cl + hydrogen chloride, Cl: chlorination of a saturated carbon; -1.298; -1.269; 21.5
CSN1CCCO1 + chlorine, ClCl → CSN1CC(Cl)CO1 + hydrogen chloride, Cl: chlorination of a saturated carbon; -1.243; -1.204; 20.4
C[Si](C)(C)N1CCCO1 + chlorine, ClCl → C[Si](C)(C)N1CCC(Cl)O1 + hydrogen chloride, Cl: chlorination of a saturated carbon; -1.501; -1.446; 24.4
C[Si](C)(C)N1CCCO1 + chlorine, ClCl → C[Si](C)(C)N1CC(Cl)CO1 + hydrogen chloride, Cl: chlorination of a saturated carbon; -1.253; -1.200; 20.3
Cc1ccc(N2CCCO2)cc1 + nitric acid, O[N+](=O)[O-] → Cc1ccc(N2CCCO2)cc1[N+](=O)[O-] + water, O: nitration of the aromatic ring with nitric acid; -1.271; -1.172; 19.8
Cc1ccc(N2CCCO2)cc1 + chlorine, ClCl → Cc1ccc(N2OCCC2Cl)cc1 + hydrogen chloride, Cl: chlorination of a saturated carbon; -1.295; -1.268; 21.4
Cc1ccc(N2CCCO2)cc1 + nitric acid, O[N+](=O)[O-] → Cc1ccc(N2CCCO2)c([N+](=O)[O-])c1 + water, O: nitration of the aromatic ring with nitric acid; -1.132; -1.051; 17.8
Cc1ccc(N2CCCO2)cc1 + chlorine, ClCl → Cc1ccc(N2CCCO2)cc1Cl + hydrogen chloride, Cl: chlorination of the aromatic ring; -1.322; -1.269; 21.5